## Conformers (computed, isolated molecules, atoms numbered as in the SMILES, hydrogens last, ±0.4 kJ/mol)

### O=C1CC[C@@H](Br)C[C@H]1S

conformer	shape	relative energy (kJ/mol)
1	C7-C8-S9-H18 120°	0.00
2	C7-C8-S9-H18 -59°	4.04
3	C7-C8-S9-H18 -162°	6.68
4	C7-C8-S9-H18 51°	9.03
5	C7-C8-S9-H18 147°	14.15

### O=C1CC[C@@H](Br)C[C@@H]1[N+](=O)[O-]

conformer	shape	relative energy (kJ/mol)
1	C7-C8-N9-O10 149°	0.00
2	C7-C8-N9-O10 -71°	7.58
3	C7-C8-N9-O10 112°	19.73
4	C7-C8-N9-O10 141°	19.97
5	C7-C8-N9-O10 109°	22.47

### O=C1CC[C@@H](Br)C[C@@H]1c1ccccc1

conformer	shape	relative energy (kJ/mol)
1	C7-C8-C9-C10 109°	0.00
2	C7-C8-C9-C10 21°	15.92
3	C7-C8-C9-C10 -68°	17.84